Calculated effects of one substituent (isolated molecules, 298.15 K, ±0.6 kcal/mol)

Bond dissociation enthalpy:

| substituent | molecule | product | bond dissociation enthalpy (kcal/mol) |
| --- | --- | --- | --- |
| ethyl | CCC(NC(=O)c1ccccc1)C(F)(F)F | CCC(NC(=O)c1c[c]ccc1)C(F)(F)F + [H] | 112.9 |
| carbamoyl | NC(=O)C(NC(=O)c1ccccc1)C(F)(F)F | NC(=O)C(NC(=O)c1c[c]ccc1)C(F)(F)F + [H] | 112.9 |
| methoxycarbonyl | COC(=O)C(NC(=O)c1ccccc1)C(F)(F)F | COC(=O)C(NC(=O)c1c[c]ccc1)C(F)(F)F + [H] | 112.9 |
| vinyl | C=CC(NC(=O)c1ccccc1)C(F)(F)F | C=CC(NC(=O)c1c[c]ccc1)C(F)(F)F + [H] | 113.0 |
| carboxy | O=C(NC(C(=O)O)C(F)(F)F)c1ccccc1 | O=C(NC(C(=O)O)C(F)(F)F)c1c[c]ccc1 + [H] | 113.0 |
| mercapto | O=C(NC(S)C(F)(F)F)c1ccccc1 | O=C(NC(S)C(F)(F)F)c1c[c]ccc1 + [H] | 113.1 |
| formyl | O=CC(NC(=O)c1ccccc1)C(F)(F)F | O=CC(NC(=O)c1c[c]ccc1)C(F)(F)F + [H] | 113.1 |
| methylthio | CSC(NC(=O)c1ccccc1)C(F)(F)F | CSC(NC(=O)c1c[c]ccc1)C(F)(F)F + [H] | 113.1 |
| hydroxy | O=C(NC(O)C(F)(F)F)c1ccccc1 | O=C(NC(O)C(F)(F)F)c1c[c]ccc1 + [H] | 113.1 |
| chloro | O=C(NC(Cl)C(F)(F)F)c1ccccc1 | O=C(NC(Cl)C(F)(F)F)c1c[c]ccc1 + [H] | 113.2 |
| bromo | O=C(NC(Br)C(F)(F)F)c1ccccc1 | O=C(NC(Br)C(F)(F)F)c1c[c]ccc1 + [H] | 113.2 |
| trifluoromethyl | O=C(NC(C(F)(F)F)C(F)(F)F)c1ccccc1 | O=C(NC(C(F)(F)F)C(F)(F)F)c1c[c]ccc1 + [H] | 113.2 |

Deprotonation enthalpy:

| substituent | molecule | product | deprotonation enthalpy (kcal/mol) |
| --- | --- | --- | --- |
| cyano | N#Cc1cc2cccc(C3CC3)c2[nH]1 | N#Cc1cc2cccc(C3CC3)c2[n-]1 | 332.6 |
| carbamoyl | NC(=O)c1cc2cccc(C3CC3)c2[nH]1 | NC(=O)c1cc2cccc(C3CC3)c2[n-]1 | 338.1 |
| chloro | Clc1cc2cccc(C3CC3)c2[nH]1 | Clc1cc2cccc(C3CC3)c2[n-]1 | 338.3 |
| acetoxy | CC(=O)Oc1cc2cccc(C3CC3)c2[nH]1 | CC(=O)Oc1cc2cccc(C3CC3)c2[n-]1 | 338.7 |
| acetyl | CC(=O)c1cc2cccc(C3CC3)c2[nH]1 | CC(=O)c1cc2cccc(C3CC3)c2[n-]1 | 340.8 |
| acetamido | CC(=O)Nc1cc2cccc(C3CC3)c2[nH]1 | CC(=O)Nc1cc2cccc(C3CC3)c2[n-]1 | 341.1 |
| phenyl | c1ccc(-c2cc3cccc(C4CC4)c3[nH]2)cc1 | c1ccc(-c2cc3cccc(C4CC4)c3[n-]2)cc1 | 341.8 |
| methylthio | CSc1cc2cccc(C3CC3)c2[nH]1 | CSc1cc2cccc(C3CC3)c2[n-]1 | 342.5 |
| mercapto | Sc1cc2cccc(C3CC3)c2[nH]1 | Sc1cc2cccc(C3CC3)c2[n-]1 | 342.7 |
| methoxycarbonyl | COC(=O)c1cc2cccc(C3CC3)c2[nH]1 | COC(=O)c1cc2cccc(C3CC3)c2[n-]1 | 343.0 |
| amino | Nc1cc2cccc(C3CC3)c2[nH]1 | Nc1cc2cccc(C3CC3)c2[n-]1 | 345.8 |
| cyclopropyl | c1cc(C2CC2)c2[nH]c(C3CC3)cc2c1 | c1cc(C2CC2)c2[n-]c(C3CC3)cc2c1 | 347.0 |

Proton affinity:

| substituent | molecule | product | proton affinity (kcal/mol) |
| --- | --- | --- | --- |
| chloro | C=COCCl | C=C[OH+]CCl | 173.6 |
| bromo | C=COCBr | C=C[OH+]CBr | 174.6 |
| difluoromethyl | C=COCC(F)F | C=C[OH+]CC(F)F | 177.8 |
| 4-cyanophenyl | C=COCc1ccc(C#N)cc1 | C=C[OH+]Cc1ccc(C#N)cc1 | 183.0 |
| silyl | C=COC[SiH3] | C=C[OH+]C[SiH3] | 183.8 |
| methylthio | C=COCSC | C=C[OH+]CSC | 187.8 |
| dimethylphosphino | C=COCP(C)C | C=C[OH+]CP(C)C | 188.8 |
| 4-chlorophenyl | C=COCc1ccc(Cl)cc1 | C=C[OH+]Cc1ccc(Cl)cc1 | 188.8 |
| 4-fluorophenyl | C=COCc1ccc(F)cc1 | C=C[OH+]Cc1ccc(F)cc1 | 188.9 |
| trimethylsilyl | C=COC[Si](C)(C)C | C=C[OH+]C[Si](C)(C)C | 191.5 |
| methoxymethyl | C=COCCOC | C=C[OH+]CCOC | 195.5 |
| 2-hydroxyethyl | C=COCCCO | C=C[OH+]CCCO | 202.5 |